**Bond dissociation enthalpy by substituent, calculated (isolated molecules, 298.15 K, machine-learned potential, ±2 kJ/mol)**

substituent,molecule,product,bond dissociation enthalpy (kJ/mol)
dimethylamino,CN(C)COC(=O)CCl,CN(C)CO[C]=O + [CH2]Cl,357.4
amino,NCOC(=O)CCl,NCO[C]=O + [CH2]Cl,361.2
methoxy,COCOC(=O)CCl,COCO[C]=O + [CH2]Cl,362.0
ethyl,CCCOC(=O)CCl,CCCO[C]=O + [CH2]Cl,365.1
tert-butyl,CC(C)(C)COC(=O)CCl,CC(C)(C)CO[C]=O + [CH2]Cl,365.4
cyclopropyl,O=C(CCl)OCC1CC1,O=[C]OCC1CC1 + [CH2]Cl,365.4
aminomethyl,NCCOC(=O)CCl,NCCO[C]=O + [CH2]Cl,365.6
methyl,CCOC(=O)CCl,CCO[C]=O + [CH2]Cl,365.7
isopropyl,CC(C)COC(=O)CCl,CC(C)CO[C]=O + [CH2]Cl,365.8
fluoro,O=C(CCl)OCF,O=[C]OCF + [CH2]Cl,365.9
methylthio,CSCOC(=O)CCl,CSCO[C]=O + [CH2]Cl,366.0
phenyl,O=C(CCl)OCc1ccccc1,O=[C]OCc1ccccc1 + [CH2]Cl,366.2
vinyl,C=CCOC(=O)CCl,C=CCO[C]=O + [CH2]Cl,366.3
hydroxymethyl,O=C(CCl)OCCO,O=[C]OCCO + [CH2]Cl,366.7
benzyl,O=C(CCl)OCCc1ccccc1,O=[C]OCCc1ccccc1 + [CH2]Cl,366.8
acetoxy,CC(=O)OCOC(=O)CCl,CC(=O)OCO[C]=O + [CH2]Cl,367.0
chloro,O=C(CCl)OCCl,O=[C]OCCl + [CH2]Cl,367.0
H,COC(=O)CCl,CO[C]=O + [CH2]Cl,367.1
ethynyl,C#CCOC(=O)CCl,C#CCO[C]=O + [CH2]Cl,367.9
bromo,O=C(CCl)OCBr,O=[C]OCBr + [CH2]Cl,368.0
acetamido,CC(=O)NCOC(=O)CCl,CC(=O)NCO[C]=O + [CH2]Cl,369.2
mercapto,O=C(CCl)OCS,O=[C]OCS + [CH2]Cl,369.3
hydroxy,O=C(CCl)OCO,O=[C]OCO + [CH2]Cl,369.9
carbamoyl,NC(=O)COC(=O)CCl,NC(=O)CO[C]=O + [CH2]Cl,370.3
methylsulfonyl,CS(=O)(=O)COC(=O)CCl,CS(=O)(=O)CO[C]=O + [CH2]Cl,371.0
trifluoromethyl,O=C(CCl)OCC(F)(F)F,O=[C]OCC(F)(F)F + [CH2]Cl,371.2
cyano,N#CCOC(=O)CCl,N#CCO[C]=O + [CH2]Cl,371.9
formyl,O=CCOC(=O)CCl,O=[C]OCC=O + [CH2]Cl,372.3
methoxycarbonyl,COC(=O)COC(=O)CCl,COC(=O)CO[C]=O + [CH2]Cl,373.5
acetyl,CC(=O)COC(=O)CCl,CC(=O)CO[C]=O + [CH2]Cl,373.8
carboxy,O=C(O)COC(=O)CCl,O=[C]OCC(=O)O + [CH2]Cl,373.8
nitro,O=C(CCl)OC[N+](=O)[O-],O=[C]OC[N+](=O)[O-] + [CH2]Cl,378.9

substituent,molecule,product,bond dissociation enthalpy (kJ/mol)
methylthio,CPSC,[CH3] + CS[PH],278.7
dimethylamino,CPN(C)C,[CH3] + CN(C)[PH],281.3
2-thienyl,CPc1cccs1,[CH3] + [PH]c1cccs1,283.0
4-methoxyphenyl,COc1ccc(PC)cc1,COc1ccc([PH])cc1 + [CH3],284.7
isopropenyl,C=C(C)PC,C=C(C)[PH] + [CH3],285.1
vinyl,C=CPC,C=C[PH] + [CH3],285.4
4-methylphenyl,CPc1ccc(C)cc1,[CH3] + Cc1ccc([PH])cc1,285.5
phenyl,CPc1ccccc1,[CH3] + [PH]c1ccccc1,286.4
4-chlorophenyl,CPc1ccc(Cl)cc1,[CH3] + [PH]c1ccc(Cl)cc1,286.8
4-cyanophenyl,CPc1ccc(C#N)cc1,[CH3] + N#Cc1ccc([PH])cc1,287.3
4-(trifluoromethyl)phenyl,CPc1ccc(C(F)(F)F)cc1,[CH3] + FC(F)(F)c1ccc([PH])cc1,287.9
dimethylphosphino,CPP(C)C,[CH3] + CP(C)[PH],289.4
amino,CPN,[CH3] + N[PH],290.7
trimethylsilyl,CP[Si](C)(C)C,[CH3] + C[Si](C)(C)[PH],296.0
methoxy,COPC,CO[PH] + [CH3],296.2
silyl,CP[SiH3],[CH3] + [SiH3][PH],296.6
bromo,CPBr,[CH3] + [PH]Br,297.8
H,methylphosphine (CP),[CH3] + [PH2],299.9
phenoxy,CPOc1ccccc1,[CH3] + [PH]Oc1ccccc1,299.9
chloro,CPCl,[CH3] + [PH]Cl,300.0
acetamido,CPNC(C)=O,[CH3] + CC(=O)N[PH],300.1
cyano,CPC#N,[CH3] + N#C[PH],300.2
cyclopropyl,CPC1CC1,[CH3] + [PH]C1CC1,302.4
2-hydroxyethyl,CPCCO,[CH3] + OCC[PH],306.7
aminomethyl,CPCN,[CH3] + NC[PH],307.7
acetoxy,CPOC(C)=O,[CH3] + CC(=O)O[PH],308.1
allyl,C=CCPC,C=CC[PH] + [CH3],309.2
benzyl,CPCc1ccccc1,[CH3] + [PH]Cc1ccccc1,309.4
fluoro,CPF,[CH3] + F[PH],310.3
methoxymethyl,COCPC,COC[PH] + [CH3],310.7
hydroxymethyl,CPCO,[CH3] + OC[PH],310.8
2-oxopropyl,CPCC(C)=O,[CH3] + CC(=O)C[PH],311.4
carbamoyl,CPC(N)=O,[CH3] + NC(=O)[PH],312.0
fluoromethyl,CPCF,[CH3] + FC[PH],312.5
acetyl,CPC(C)=O,[CH3] + CC(=O)[PH],312.5
chloromethyl,CPCCl,[CH3] + [PH]CCl,313.7
methoxycarbonyl,COC(=O)PC,COC(=O)[PH] + [CH3],313.9
difluoromethyl,CPC(F)F,[CH3] + FC(F)[PH],314.0
cyanomethyl,CPCC#N,[CH3] + N#CC[PH],316.1
trifluoromethyl,CPC(F)(F)F,[CH3] + FC(F)(F)[PH],316.9

substituent,molecule,product,bond dissociation enthalpy (kJ/mol)
phenyl,CC(C)CCCCc1ccccc1,CC(C)[CH]CCCc1ccccc1 + [H],411.0
diazomethyl,CC(C)CCCCC=[N+]=[N-],CC(C)[CH]CCCC=[N+]=[N-] + [H],412.5
cyano,CC(C)CCCCC#N,CC(C)[CH]CCCC#N + [H],413.0
ethyl,CCCCCCC(C)C,CCCCC[CH]C(C)C + [H],413.1
chloro,CC(C)CCCCCl,CC(C)[CH]CCCCl + [H],413.1
methylsulfonyl,CC(C)CCCCS(C)(=O)=O,CC(C)[CH]CCCS(C)(=O)=O + [H],413.3
acetamido,CC(=O)NCCCCC(C)C,CC(=O)NCCC[CH]C(C)C + [H],413.6
hydroxymethyl,CC(C)CCCCCO,CC(C)[CH]CCCCO + [H],413.8
dimethylamino,CC(C)CCCCN(C)C,CC(C)[CH]CCCN(C)C + [H],413.9
methylthio,CSCCCCC(C)C,CSCCC[CH]C(C)C + [H],414.0
carbamoyl,CC(C)CCCCC(N)=O,CC(C)[CH]CCCC(N)=O + [H],414.1
H,CCCCC(C)C,CCC[CH]C(C)C + [H],414.1
methoxy,COCCCCC(C)C,COCCC[CH]C(C)C + [H],414.2
tert-butyl,CC(C)CCCCC(C)(C)C,CC(C)[CH]CCCC(C)(C)C + [H],414.2
bromo,CC(C)CCCCBr,CC(C)[CH]CCCBr + [H],414.3
amino,CC(C)CCCCN,CC(C)[CH]CCCN + [H],414.4
aminomethyl,CC(C)CCCCCN,CC(C)[CH]CCCCN + [H],414.4
vinyl,C=CCCCCC(C)C,C=CCCC[CH]C(C)C + [H],414.4
ethynyl,C#CCCCCC(C)C,C#CCCC[CH]C(C)C + [H],414.4
fluoro,CC(C)CCCCF,CC(C)[CH]CCCF + [H],414.5
nitro,CC(C)CCCC[N+](=O)[O-],CC(C)[CH]CCC[N+](=O)[O-] + [H],414.5
hydroxy,CC(C)CCCCO,CC(C)[CH]CCCO + [H],414.6
mercapto,CC(C)CCCCS,CC(C)[CH]CCCS + [H],414.6
acetoxy,CC(=O)OCCCCC(C)C,CC(=O)OCCC[CH]C(C)C + [H],414.7
benzyl,CC(C)CCCCCc1ccccc1,CC(C)[CH]CCCCc1ccccc1 + [H],414.8
trifluoromethyl,CC(C)CCCCC(F)(F)F,CC(C)[CH]CCCC(F)(F)F + [H],414.8
acetyl,CC(=O)CCCCC(C)C,CC(=O)CCC[CH]C(C)C + [H],414.8
cyclopropyl,CC(C)CCCCC1CC1,CC(C)[CH]CCCC1CC1 + [H],414.8
formyl,CC(C)CCCCC=O,CC(C)[CH]CCCC=O + [H],415.0
nitrooxy,CC(C)CCCCO[N+](=O)[O-],CC(C)[CH]CCCO[N+](=O)[O-] + [H],415.1
carboxy,CC(C)CCCCC(=O)O,CC(C)[CH]CCCC(=O)O + [H],415.4
isopropyl,CC(C)CCCCC(C)C,CC(C)[CH]CCCC(C)C + [H],415.9
methyl,CCCCCC(C)C,CCCC[CH]C(C)C + [H],416.0
methoxycarbonyl,COC(=O)CCCCC(C)C,COC(=O)CCC[CH]C(C)C + [H],417.1